Calculated reaction thermochemistry (gas phase, 298.15 K, ±0.04 eV):

| reaction | ΔH (eV) |
| --- | --- |
| CC(=O)Nc1coc(S(=O)(=O)COC(F)(F)F)n1 + ClCl ⇌ CC(=O)Nc1nc(S(=O)(=O)COC(F)(F)F)oc1Cl + Cl | -0.846 |
| CC(=O)Nc1coc(S(=O)(=O)COC(F)(F)F)n1 + C ⇌ CC + O=CNc1coc(S(=O)(=O)COC(F)(F)F)n1 | 0.421 |
| CC(=O)Nc1conn1 + O[N+](=O)[O-] ⇌ CC(=O)Nc1nnoc1[N+](=O)[O-] + O | -0.654 |
| CC(=O)Nc1conn1 + O ⇌ CC(=O)O + Nc1conn1 | 0.182 |
| CC(=O)Nc1csc(CC(=O)C2CNc3cnncc3C2)c1 + C#N ⇌ CC(=O)Nc1csc(CC(O)(C#N)C2CNc3cnncc3C2)c1 | -0.347 |
| CC(=O)Nc1csc(CC(=O)C2CNc3cnncc3C2)c1 + ClCl ⇌ CC(=O)Nc1csc(CC(=O)C2CNc3cnnc(Cl)c3C2)c1 + Cl | -1.100 |
| CC(=O)Nc1n[nH]cc1OC(F)(F)F + ClCl ⇌ O=C(CCl)Nc1n[nH]cc1OC(F)(F)F + Cl | -1.121 |
| CC(=O)Nc1n[nH]cc1OC(F)(F)F + O ⇌ CC(=O)O + Nc1n[nH]cc1OC(F)(F)F | -0.028 |
| CC(=O)Nc1nc(C(=O)O)cnc1B(O)O + CN ⇌ CNC(=O)c1cnc(B(O)O)c(NC(C)=O)n1 + O | -0.460 |
| CC(=O)Nc1nc2ccnc(CN)c2[nH]1 + O[N+](=O)[O-] ⇌ CC(=O)Nc1nc2cc([N+](=O)[O-])nc(CN)c2[nH]1 + O | -1.334 |
| CC(=O)Nc1nc2ccnc(CN)c2[nH]1 + ClCl ⇌ NCc1nccc2nc(NC(=O)CCl)[nH]c12 + Cl | -1.111 |